# Reaction energies (computed, gas phase, 298.15 K, from a machine-learned potential, ±2 kJ/mol)

reaction: type | heat of reaction (kJ/mol)
CCCOC(=O)O + methane, C → ethane, CC + CCOC(=O)O: exchange of groups with methane | 10.9
CCCOC(=O)O + chlorine, ClCl → O=C(O)OCCCCl + hydrogen chloride, Cl: chlorination of a saturated carbon | -119.7
CCCOC(=O)O + water, O → 1-propanol, CCCO + O=C(O)O: hydrolysis of the C(=O)-O bond | 20.5
CCCOC(=O)O + methane, C → propane, CCC + COC(=O)O: exchange of groups with methane | 23.8
CS(=O)(=O)c1cccc2ccc(O)cc12 + chlorine, ClCl → CS(=O)(=O)c1cccc2cc(Cl)c(O)cc12 + hydrogen chloride, Cl: chlorination of the aromatic ring | -121.1
CS(=O)(=O)c1cccc2ccc(O)cc12 + chlorine, ClCl → CS(=O)(=O)c1ccc(Cl)c2ccc(O)cc12 + hydrogen chloride, Cl: chlorination of the aromatic ring | -120.0
CS(=O)(=O)c1cccc2ccc(O)cc12 + chlorine, ClCl → O=S(=O)(CCl)c1cccc2ccc(O)cc12 + hydrogen chloride, Cl: chlorination of a saturated carbon | -96.5
CS(=O)(=O)c1cccc2ccc(O)cc12 + nitric acid, O[N+](=O)[O-] → CS(=O)(=O)c1cc([N+](=O)[O-])cc2ccc(O)cc12 + water, O: nitration of the aromatic ring with nitric acid | -121.2
NCC(=O)CC(=O)[SiH3] + hydroxylamine, NO → NCC(=O)CC([SiH3])=NO + water, O: oxime formation | -74.6
NCC(=O)CC(=O)[SiH3] + water, O → NCC(O)(O)CC(=O)[SiH3]: hydration of the carbonyl group | -40.2
NCC(=O)CC(=O)[SiH3] + water, O → NCC(=O)CC(O)(O)[SiH3]: hydration of the carbonyl group | -35.2
NCC(=O)CC(=O)[SiH3] + hydrogen cyanide, C#N → N#CC(O)([SiH3])CC(=O)CN: addition of hydrogen cyanide to the carbonyl group | -67.9